Computed bond strengths of CP(C)c1cnsc1Br (isolated molecules, 298.15 K, machine-learned potential, ±2 kJ/mol)

| bond | radicals formed | bond dissociation enthalpy (kJ/mol) |
| --- | --- | --- |
| C-P | [CH3] + C[P]c1cnsc1Br | 295.9 |
| C-Br | CP(C)c1[c]snc1 + [Br] | 346.9 |
| C-P | C[P]C + Brc1[c]cns1 | 384.5 |
| C-H | [CH2]P(C)c1cnsc1Br + [H] | 408.0 |
| C-H | CP(C)c1[c]nsc1Br + [H] | 459.3 |